Proton affinities (computed, isolated molecules, 298.15 K, ±2 kJ/mol)

**CC(C)(CN)S(C)(=O)=O**

ion formed	atom	proton affinity (kJ/mol)
CC(C)(C[NH3+])S(C)(=O)=O	N	940

**CS(=O)(=O)C1OCOO1**

ion formed	atom	proton affinity (kJ/mol)
CS(=O)(=[OH+])C1OCOO1	O	801
CS(=O)(=O)C1OOC[OH+]1	O	736

**COC1CC(C)C1C**

ion formed	atom	proton affinity (kJ/mol)
C[OH+]C1CC(C)C1C	O	830

**O=C(O)N1CCC(F)C1**

ion formed	atom	proton affinity (kJ/mol)
OC(=[OH+])N1CCC(F)C1	O	864